Conformers (calculated, gas phase, atoms numbered as in the SMILES, hydrogens last, from a machine-learned potential, ±0.1 kcal/mol):

**C(=C\c1ccncc1)/C=N/Oc1ccccc1**

conformer: shape, energy above the lowest (kcal/mol)
1: C1-C2-C3-C4 -1°; C2-C1-C9-N10 180°; C9-N10-O11-C12 -179°; N10-O11-C12-C13 -174°, 0.00
2: C1-C2-C3-C4 -1°; C2-C1-C9-N10 -7°; C9-N10-O11-C12 179°; N10-O11-C12-C13 4°, 3.19
3: C1-C2-C3-C4 -168°; C2-C1-C9-N10 21°; C9-N10-O11-C12 -172°; N10-O11-C12-C13 16°, 3.23

**C=C(C)/C=C/C=N\C#N**

1: C1-C2-C4-C5 -180°; C4-C5-C6-N7 180°, 0.00
2: C1-C2-C4-C5 -180°; C4-C5-C6-N7 0°, 3.22
3: C1-C2-C4-C5 29°; C4-C5-C6-N7 179°, 3.45

**C=C(C)/C=C/C=N/C(=O)O**

1: C1-C2-C4-C5 -180°; C4-C5-C6-N7 -180°; C6-N7-C8-O9 -1°; N7-C8-O10-H19 0°, 0.00
2: C1-C2-C4-C5 180°; C4-C5-C6-N7 180°; C6-N7-C8-O9 0°; N7-C8-O10-H19 -180°, 0.15
3: C1-C2-C4-C5 -180°; C4-C5-C6-N7 1°; C6-N7-C8-O9 -2°; N7-C8-O10-H19 -180°, 2.47
4: C1-C2-C4-C5 180°; C4-C5-C6-N7 0°; C6-N7-C8-O9 -1°; N7-C8-O10-H19 0°, 2.59
5: C1-C2-C4-C5 -32°; C4-C5-C6-N7 179°; C6-N7-C8-O9 -6°; N7-C8-O10-H19 0°, 3.29